# Computed bonds broken and formed (isolated molecules, 298.15 K, bond dissociation enthalpies in kJ/mol, ±2 kJ/mol)

CC(=O)CC=NCC(F)(F)F + chlorine (ClCl) -> CC(=O)CC=NC(Cl)C(F)(F)F + hydrogen chloride (Cl): ΔH -104.6 kJ/mol
  broken: C-H in CC(=O)CC=NCC(F)(F)F 380.3, Cl-Cl in chlorine (ClCl) 242.0
  formed: C-Cl in CC(=O)CC=NC(Cl)C(F)(F)F 295.8, H-Cl in hydrogen chloride (Cl) 431.1